# Reaction enthalpies from bond strengths, calculated (isolated molecules, 298.15 K, bond dissociation enthalpies in kcal/mol, ±0.5 kcal/mol)

CS(=O)CC(CC#N)=NO + chlorine (ClCl) -> N#CCCl + CS(=O)CC(Cl)=NO: ΔH -11.9 kcal/mol
  broken: C-C in CS(=O)CC(CC#N)=NO 89.8, Cl-Cl in chlorine (ClCl) 57.8
  formed: C-Cl in N#CCCl 71.1, C-Cl in CS(=O)CC(Cl)=NO 88.4

CSCC=NO + hydrogen fluoride (F) -> CSCF + C=NO: ΔH 16.2 kcal/mol
  broken: C-C in CSCC=NO 89.9, F-H in hydrogen fluoride (F) 136.3
  formed: C-F in CSCF 104.7, C-H in C=NO 105.3